Computed vibrations (gas phase, harmonic)

O=[N+]([O-])[C@@H]1NC[C@H](CO/C=N\O)CCS1, C7H13N3O4S

Harmonic vibrations (cm^-1): 25, 33, 42, 61, 79, 107, 142, 164, 210, 238, 244, 266, 303, 334, 370, 398, 404, 419, 438, 536, 543, 564, 585, 637, 684, 752, 770, 815, 829, 858, 870, 882, 898, 940, 957, 1024, 1042, 1088, 1102, 1123, 1167, 1194, 1218, 1228, 1250, 1264, 1278, 1306, 1320, 1340, 1352, 1358, 1381, 1393, 1394, 1409, 1426, 1436, 1457, 1484, 1498, 1507, 1518, 1612, 1737, 3008, 3017, 3032, 3044, 3056, 3064, 3071, 3094, 3120, 3122, 3192, 3590, 3847
Zero-point energy: 583.5 kJ/mol
Entropy at 298.15 K (vibrations below 60 cm^-1 counted as 60): 526.3 J/(mol K)
Rotational constants (GHz): 0.940, 0.255, 0.214

O=[N+]([O-])[C@@H]1NC[C@@H]2NCN[C@H]2N1, C5H11N5O2

Harmonic vibrations (cm^-1): 49, 84, 120, 151, 232, 296, 340, 349, 386, 429, 481, 528, 551, 559, 619, 709, 726, 823, 825, 834, 845, 896, 943, 957, 994, 1009, 1030, 1085, 1109, 1146, 1185, 1191, 1198, 1242, 1257, 1268, 1293, 1305, 1316, 1369, 1382, 1388, 1392, 1407, 1445, 1473, 1476, 1494, 1525, 1533, 1536, 1601, 2940, 2986, 3044, 3069, 3114, 3115, 3120, 3498, 3506, 3539, 3590
Zero-point energy: 507.8 kJ/mol
Entropy at 298.15 K (vibrations below 60 cm^-1 counted as 60): 413.1 J/(mol K)
Rotational constants (GHz): 1.797, 0.718, 0.621

O=[N+]([O-])[C@@H]1NC[C@H]2NCN[C@@H]2N1, C5H11N5O2

Harmonic vibrations (cm^-1): 54, 72, 110, 170, 211, 252, 316, 362, 379, 400, 478, 556, 590, 629, 642, 740, 777, 826, 842, 855, 891, 941, 957, 988, 1014, 1038, 1085, 1100, 1113, 1123, 1150, 1180, 1199, 1210, 1219, 1244, 1285, 1312, 1336, 1353, 1373, 1394, 1409, 1419, 1421, 1440, 1460, 1473, 1493, 1507, 1556, 1628, 2927, 2976, 3000, 3056, 3069, 3115, 3129, 3481, 3502, 3543, 3572
Zero-point energy: 508.1 kJ/mol
Entropy at 298.15 K (vibrations below 60 cm^-1 counted as 60): 415.5 J/(mol K)
Rotational constants (GHz): 2.313, 0.576, 0.512

O=[N+]([O-])[C@@H]1NCC[C@@H]1Cl, C4H7ClN2O2

Harmonic vibrations (cm^-1): 57, 122, 142, 163, 282, 304, 368, 415, 508, 552, 700, 746, 793, 850, 872, 895, 951, 974, 1031, 1067, 1136, 1180, 1220, 1251, 1271, 1297, 1310, 1333, 1345, 1395, 1400, 1468, 1500, 1537, 1616, 3062, 3093, 3103, 3118, 3143, 3151, 3608
Zero-point energy: 325.0 kJ/mol
Entropy at 298.15 K (vibrations below 60 cm^-1 counted as 60): 381.0 J/(mol K)
Rotational constants (GHz): 1.721, 1.516, 1.001

O=[N+]([O-])[C@@H]1NCCC[C@H]1/C=N/O, C6H11N3O3

Harmonic vibrations (cm^-1): 35, 54, 86, 135, 169, 191, 282, 300, 305, 373, 398, 406, 454, 488, 524, 564, 605, 684, 761, 796, 848, 865, 885, 912, 924, 969, 978, 1028, 1071, 1086, 1110, 1174, 1188, 1225, 1230, 1274, 1301, 1311, 1340, 1350, 1361, 1379, 1394, 1398, 1434, 1448, 1495, 1502, 1523, 1527, 1605, 1698, 2995, 3040, 3052, 3092, 3095, 3101, 3106, 3125, 3139, 3572, 3844
Zero-point energy: 494.1 kJ/mol
Entropy at 298.15 K (vibrations below 60 cm^-1 counted as 60): 440.3 J/(mol K)
Rotational constants (GHz): 1.440, 0.630, 0.536

O=[N+]([O-])[C@@H]1NCCC[C@H]1/C=N\O, C6H11N3O3

Harmonic vibrations (cm^-1): 39, 70, 90, 160, 164, 193, 262, 311, 338, 399, 414, 463, 478, 518, 520, 570, 692, 704, 761, 798, 851, 860, 879, 883, 918, 931, 946, 1021, 1058, 1086, 1106, 1166, 1188, 1221, 1231, 1295, 1311, 1329, 1347, 1352, 1360, 1382, 1386, 1397, 1403, 1433, 1492, 1502, 1521, 1526, 1603, 1703, 2987, 3043, 3048, 3089, 3100, 3104, 3111, 3120, 3186, 3574, 3847
Zero-point energy: 495.5 kJ/mol
Entropy at 298.15 K (vibrations below 60 cm^-1 counted as 60): 433.4 J/(mol K)
Rotational constants (GHz): 1.218, 0.844, 0.639